**Computed electron affinities of radicals (isolated molecules, 298.15 K, machine-learned potential, ±1.8 kJ/mol)**

radical          anion             electron affinity (kJ/mol)
C[N]c1c(F)coc1F  C[N-]c1c(F)coc1F  138
C[N]c1c[nH]cn1   C[N-]c1c[nH]cn1   92
CNC1=C[N]C=N1    CNc1c[n-]cn1      180